# Computed proton affinities (isolated molecules, 298.15 K, ±0.02 eV)

## COC1CC(SC)CCC1=O

| ion formed | atom | proton affinity (eV) |
| --- | --- | --- |
| COC1CC(SC)CCC1=[OH+] | O | 9.100 |
| C[OH+]C1CC(SC)CCC1=O | O | 8.921 |
| COC1CC([SH+]C)CCC1=O | S | 8.908 |

## COC(=O)c1nc(Br)co1

| ion formed | atom | proton affinity (eV) |
| --- | --- | --- |
| COC(=O)c1[nH+]c(Br)co1 | N | 9.001 |
| COC(=[OH+])c1nc(Br)co1 | O | 8.556 |
| C[OH+]C(=O)c1nc(Br)co1 | O | 7.736 |

## COC(=O)CC(=O)N(C)CC1CC1

| ion formed | atom | proton affinity (eV) |
| --- | --- | --- |
| COC(=O)CC(=[OH+])N(C)CC1CC1 | O | 9.901 |

## NCBCCF

| ion formed | atom | proton affinity (eV) |
| --- | --- | --- |
| [NH3+]CBCCF | N | 9.740 |

## CON=CC=C[SiH3]

| ion formed | atom | proton affinity (eV) |
| --- | --- | --- |
| CO[NH+]=CC=C[SiH3] | N | 9.058 |
| C[OH+]N=CC=C[SiH3] | O | 8.097 |